Geometry, computed (gas phase, Å, at the energy minimum):

O=C(Cc1cccc(Br)c1)[C@H]1CCC[C@H]2CCCC[C@@H]2C1, C19H25BrO

46
C19H25BrO
H -1.8997 -0.2451 -1.1916
H 2.3583 1.2566 0.5686
H -1.0223 -2.1513 -2.4528
H -0.2880 0.6983 -2.5523
H -1.7953 -3.6037 0.6442
H -0.3610 2.6042 0.7555
H 2.0222 2.8387 1.2480
C -0.2668 -2.6145 -0.4897
C -0.2173 0.7898 -0.4012
C 0.2239 0.9991 2.0890
C 0.2709 1.7053 0.7301
C -1.6249 -2.6378 0.1697
H -2.4011 -2.4675 -0.5758
H 2.9871 3.0206 -1.0362
C 1.7168 2.1401 0.4657
C -1.0831 1.0669 2.8714
H 2.1100 0.8853 -1.9613
C 0.8850 -2.8258 0.2698
C 0.0347 1.4034 -1.7814
H -3.0957 0.3372 2.8275
H -3.3160 -0.4808 0.6535
H -0.5917 2.2967 -1.8889
C -0.1434 -2.3172 -1.8449
H 0.7906 -3.0489 1.3239
C -2.2807 -0.2339 0.9301
H 1.3598 3.6796 -0.9924
H 1.6231 2.2264 -2.9861
Br 1.2651 -1.7355 -4.2357
O -1.3388 -1.8773 2.3993
H 1.0011 1.4260 2.7286
H 0.3872 -0.1227 -0.3336
H -2.2852 1.3155 -0.5199
H -2.8088 1.6495 1.7125
H 3.2425 -2.2960 -2.1220
H -1.1940 2.0745 3.2796
H 3.0276 -2.8783 0.2813
C 1.1191 -2.2021 -2.4109
H -0.9890 0.3938 3.7222
C 2.1403 -2.7188 -0.3151
C -1.6972 0.4095 -0.3395
C 2.2707 -2.3951 -1.6627
H 0.5089 -0.0464 1.9390
C -1.6995 -1.5891 1.2784
C 1.4901 1.7872 -1.9963
C 1.9368 2.7531 -0.9091
C -2.3726 0.7305 2.1115

Rotational constants (GHz): 0.374, 0.189, 0.153

O=C(Cc1cccc(Br)c1)[C@H]1CCC[C@@H]2CCCC[C@@H]2C1, C19H25BrO

46
C19H25BrO
H -0.9015 -3.5665 -2.2044
H 1.4387 -1.3668 -0.1712
H 0.8669 -0.4683 2.0653
H 2.9842 2.8507 -0.9030
H -2.3696 -1.7980 -0.3173
C 1.8317 1.1239 -1.3331
C -0.0698 3.6466 0.1302
H -2.2426 -3.5408 -0.2714
H -1.2625 -0.1128 -0.6034
C -0.5338 -1.5395 -2.8218
H -0.4256 3.9995 -0.8288
C -0.8301 3.8640 1.2752
C 1.1419 2.9660 0.2054
H -1.6142 -0.4563 1.8933
C -0.2347 -2.7454 -1.9270
H 2.5315 1.9775 1.5214
H -2.8766 -2.5838 1.9592
H 0.6063 0.0463 -3.7460
C 0.8241 2.7336 2.5771
H 0.8701 -2.2251 2.0260
H -0.1650 1.3885 -2.0063
O 2.8200 0.4242 -1.2698
H 0.7785 -3.0790 -2.1694
H -1.3768 -3.4934 2.0117
H -1.7714 4.3908 1.2071
H 1.5409 3.1724 -1.8852
H 0.1747 -3.4218 0.0342
H -0.1429 0.7609 0.3901
C 0.5742 -0.4839 -2.7921
H -1.5040 -1.0974 -2.5800
Br 1.4265 2.0793 4.2424
C -0.1997 0.0031 -0.3920
C -1.7794 -2.6216 0.0947
C 0.3899 -1.3142 0.1338
C 1.5967 2.5172 1.4473
C -1.8392 -2.5820 1.6201
C -1.0947 -1.3748 2.1824
H 1.5338 -0.9934 -2.6907
H -0.9789 3.5557 3.4036
C 0.3401 -1.3384 1.6654
C 0.4604 0.5559 -1.6707
C 1.9292 2.6156 -1.0305
C -0.3357 -2.5584 -0.4102
H -1.0979 -1.4033 3.2732
C -0.3930 3.4015 2.5101
H -0.6210 -1.9083 -3.8453

Rotational constants (GHz): 0.354, 0.173, 0.138